## Geometry (computed, isolated molecules, Å, at the energy minimum)

25
C7H14O3S
H 2.710 0.900 3.743
H -3.070 -2.024 -1.548
C 2.619 0.448 0.525
S -0.639 -1.690 0.107
H 3.688 0.322 0.321
C 1.811 -0.536 -0.290
H -2.209 0.015 0.576
H 2.033 -1.557 0.018
H -3.058 -0.136 -3.098
O -2.513 1.284 -1.773
H 2.334 1.471 0.259
C 2.965 1.152 2.718
H -2.827 -1.599 0.925
H 2.607 2.160 2.494
C 0.331 -0.250 -0.158
O -0.121 0.872 -0.248
H 2.063 -0.432 -1.347
C -2.469 -0.067 -2.185
C -3.051 -1.009 -1.145
O 2.345 0.200 1.884
H -1.445 -0.365 -2.432
H -1.766 1.420 -1.180
H -4.084 -0.710 -0.952
C -2.307 -0.996 0.183
H 4.052 1.129 2.601
SMILES: COCCC(=O)SCCCO

22
C6H12O3S
S -1.435 0.982 -1.547
H 3.217 0.804 2.173
O 1.519 0.786 0.984
H 1.800 0.500 -2.298
C -2.747 -0.272 -1.376
C 2.180 0.376 -0.192
C 1.301 0.757 -1.362
H -3.512 -0.010 -2.100
H -3.108 -0.809 1.805
C 2.213 0.371 2.139
O -0.026 -1.221 -1.137
H -2.283 -1.229 -1.624
H 3.156 0.868 -0.272
H 2.335 -0.707 -0.182
H -1.646 -0.134 1.052
C -2.509 -0.784 0.900
H 2.299 -0.719 2.173
H 1.102 1.827 -1.357
H -2.157 -1.788 0.656
C 0.006 -0.027 -1.310
H 1.647 0.714 2.999
O -3.352 -0.283 -0.125
SMILES: COCCC(=O)SCOC

22
C6H9F3O3S
H 0.794 3.803 0.332
F -0.805 -1.450 -3.659
C 0.940 3.205 1.226
C -2.036 -1.355 -3.147
H 0.041 3.254 1.846
H 2.334 -0.414 0.604
S 0.407 -1.652 -0.787
F -2.660 -0.351 -3.729
C 0.237 -0.855 0.802
C 1.423 1.030 1.907
O 1.194 1.882 0.810
H 2.339 1.320 2.433
H 1.825 -1.061 2.170
C -1.312 -2.101 -1.053
F -2.668 -2.490 -3.473
H -1.347 -3.077 -1.528
H 1.785 3.606 1.794
H 0.587 1.080 2.612
H -1.792 -2.119 -0.080
O -2.032 -1.139 -1.824
O -0.813 -0.741 1.379
C 1.555 -0.375 1.365
SMILES: COCCC(=O)SCOC(F)(F)F

26
C7H15O2PS
H -2.766 -1.999 -1.353
C -0.667 1.503 -0.913
H -0.823 1.778 0.130
H -1.453 1.941 -1.529
H -2.795 -3.388 -0.245
C 0.839 -2.312 1.107
H 3.065 1.810 -0.357
H -1.169 -2.059 1.822
H -0.728 0.418 -1.006
C 1.057 -0.819 0.993
O -1.097 -2.200 -0.235
H 1.862 4.303 -1.096
H -3.018 -1.741 0.388
C -0.644 -2.611 1.035
S 2.161 -0.376 -0.312
H 0.158 4.382 -1.536
H 0.619 3.887 0.105
C -2.494 -2.343 -0.360
C 2.058 1.420 -0.220
C 0.892 3.828 -0.950
H 1.231 -2.632 2.073
O 0.516 -0.025 1.725
H 1.701 1.668 0.781
H 1.370 -2.842 0.317
P 0.951 2.090 -1.545
H -0.826 -3.682 1.178
SMILES: COCCC(=O)SCP(C)C

23
C6H12O3S2
O -1.464 0.532 1.323
C 1.033 0.794 -2.406
C -1.688 0.869 -1.034
C -1.418 0.064 0.215
H -0.785 2.539 -2.061
H 2.077 0.504 -2.340
H 0.434 -0.099 -2.600
H -0.975 -1.501 2.257
H -0.863 -3.188 1.663
H -1.720 0.224 -1.911
H 0.906 1.498 -3.233
C -0.608 1.943 -1.161
C -0.526 -2.165 1.518
H -2.659 1.352 -0.922
H 1.332 0.013 0.869
H 0.945 -0.026 2.626
S -0.971 -1.622 -0.130
C 1.556 -0.447 1.831
S 1.277 -2.217 1.764
H -0.654 2.594 -0.292
O 1.462 -2.733 3.140
H 2.613 -0.331 2.061
O 0.696 1.403 -1.176
SMILES: COCCC(=O)SC[S@@](C)=O

27
C8H16O2S
H 2.071 3.927 2.259
H -1.369 -0.225 -2.112
H -2.201 -4.062 0.445
H 1.671 3.966 -0.240
H -1.535 -5.316 -0.624
C 1.086 2.380 1.111
C -0.036 0.362 0.109
H 0.940 2.582 -1.050
C -2.053 -4.363 -0.596
C 0.975 0.855 1.118
H -2.782 -2.181 -1.883
H 0.083 2.778 1.273
C 1.993 2.840 2.243
O -1.254 -3.429 -1.283
H 1.949 0.399 0.927
H -3.033 -4.471 -1.071
C 1.598 2.879 -0.234
H 1.618 2.512 3.213
H -0.545 -1.587 -2.909
H 3.000 2.436 2.117
O -1.167 0.786 0.046
H 2.592 2.475 -0.439
C -1.849 -2.154 -1.305
S 0.592 -0.892 -0.969
H -2.091 -1.820 -0.290
C -0.888 -1.188 -1.955
H 0.633 0.511 2.097
SMILES: COCCSC(=O)CC(C)C